Geometry and vibrations, calculated (isolated molecules, Å, at the energy minimum)

**C#CCc1cc([S@](C)=O)n[nH]1, C7H8N2OS**

Vibrational wavenumbers, cm⁻¹: 24, 37, 96, 120, 149, 219, 232, 301, 303, 311, 372, 393, 447, 549, 585, 651, 667, 673, 696, 703, 732, 826, 952, 953, 959, 976, 987, 1036, 1105, 1123, 1187, 1236, 1292, 1311, 1327, 1402, 1434, 1454, 1469, 1476, 1503, 1593, 2180, 3046, 3056, 3093, 3159, 3161, 3281, 3458, 3646
Zero-point energy: 88.5 kcal/mol
Entropy at 298.15 K (vibrations below 60 cm^-1 counted as 60): 440.1 J/(mol K)
Rotational constants (GHz): 3.171, 0.456, 0.415

19
C#CCc1cc([S@](C)=O)n[nH]1
C -0.1383 -1.2128 -2.2387
S 1.5981 1.7279 1.9039
H 1.5269 1.1210 -1.1587
C -1.0500 -2.3515 -2.1438
O 2.1843 2.7348 0.9892
C 0.1142 2.4396 2.6228
H 0.8017 -1.5397 -2.6842
N -0.0602 -0.3655 1.3325
C 0.7530 0.5687 0.8525
C 0.9232 0.4835 -0.5392
C -1.8037 -3.2830 -2.0193
H -0.4428 1.6420 3.1103
H -2.4666 -4.1088 -1.9384
C 0.1336 -0.5889 -0.9015
H -1.0568 -1.8307 0.3150
H -0.5636 -0.4656 -2.9094
H 0.4370 3.1858 3.3444
N -0.4231 -1.0537 0.2376
H -0.4670 2.8968 1.8253

**C#CCc1cc([N+](=O)[O-])[nH]n1, C6H5N3O2**

Vibrational wavenumbers, cm⁻¹: 7, 85, 94, 146, 192, 294, 315, 324, 404, 498, 544, 564, 630, 649, 666, 683, 738, 764, 836, 846, 955, 970, 995, 1038, 1130, 1185, 1235, 1285, 1315, 1387, 1424, 1474, 1500, 1519, 1586, 1604, 2184, 3055, 3096, 3296, 3463, 3661
Zero-point energy: 69.5 kcal/mol
Entropy at 298.15 K (vibrations below 60 cm^-1 counted as 60): 409.1 J/(mol K)
Rotational constants (GHz): 2.546, 0.647, 0.518

16
C#CCc1cc([N+](=O)[O-])[nH]n1
O 2.8240 -1.0307 1.7485
N 0.1138 -0.3484 -1.7547
C 1.4895 -0.7090 -0.0561
C 0.3576 -0.1610 0.4958
N 2.7172 -1.1383 0.5391
C -2.2599 1.2201 0.5994
C -0.4732 0.0437 -0.6198
H 0.1676 0.0579 1.5294
H -1.9290 1.3310 -1.4699
C -1.8650 0.6014 -0.6629
H -2.8589 2.1641 2.5701
H 1.9732 -1.1604 -2.0544
O 3.5701 -1.5833 -0.2233
C -2.5727 1.7180 1.6503
H -2.5660 -0.1985 -0.9061
N 1.3117 -0.8067 -1.3853

**C#CCc1cc[nH]n1, C6H6N2**

Vibrational wavenumbers, cm⁻¹: 24, 116, 263, 314, 319, 465, 510, 642, 648, 655, 679, 737, 770, 869, 943, 948, 963, 998, 1066, 1108, 1196, 1232, 1299, 1330, 1412, 1474, 1490, 1503, 1574, 2181, 3048, 3099, 3265, 3283, 3465, 3694
Zero-point energy: 68.0 kcal/mol
Entropy at 298.15 K (vibrations below 60 cm^-1 counted as 60): 351.7 J/(mol K)
Rotational constants (GHz): 6.151, 1.323, 1.120

14
C#CCc1cc[nH]n1
N 1.4195 0.9459 -0.5459
C 0.3757 -0.2929 1.0386
N 2.2700 0.6096 0.4393
H -1.4420 1.5477 -0.7479
H 3.2266 0.9000 0.3753
H 2.2473 -0.4863 2.2569
C -2.7219 -1.3688 -0.8229
C 0.2625 0.4018 -0.1829
H -3.4267 -2.1581 -0.7407
C -0.9530 0.6149 -1.0352
H -0.3917 -0.8370 1.5578
C -1.9220 -0.4741 -0.9282
C 1.6916 -0.1341 1.4066
H -0.6358 0.7313 -2.0708

**C#CCc1ccn[nH]1, C6H6N2**

Vibrational wavenumbers, cm⁻¹: 27, 124, 235, 310, 313, 473, 571, 645, 648, 669, 697, 721, 792, 894, 937, 953, 961, 1038, 1058, 1131, 1236, 1237, 1296, 1313, 1375, 1455, 1478, 1517, 1606, 2180, 3053, 3089, 3254, 3271, 3460, 3660
Zero-point energy: 68.2 kcal/mol
Entropy at 298.15 K (vibrations below 60 cm^-1 counted as 60): 351.0 J/(mol K)
Rotational constants (GHz): 5.971, 1.407, 1.147

14
C#CCc1ccn[nH]1
C -0.1848 -0.5485 1.2548
H -0.7701 0.0194 1.9786
N 0.5359 0.4265 -0.9316
C 1.2283 -0.4781 1.6223
H 1.5155 0.4616 -0.7116
N 0.0959 0.8586 -2.1255
C -1.6201 0.1246 -0.8364
H -1.8288 0.9457 -2.9134
C 2.4003 -0.4045 1.8922
H -2.6132 -0.1262 -0.5100
H 3.4281 -0.3485 2.1528
H -0.5195 -1.5843 1.3212
C -1.2192 0.6749 -2.0689
C -0.4483 -0.0213 -0.1246